# Calculated enthalpies of isomers of C5H7F3O3 (isolated molecules, 298.15 K, ±0.009 eV)

| isomer | ΔH relative to the lowest isomer listed (eV) |
| --- | --- |
| CO/C=C/[C@H](O)OC(F)(F)F | 0.000 |
| CO/C=C\[C@H](O)OC(F)(F)F | 0.089 |